Calculated geometry (isolated molecules, Å, at the energy minimum)

CO[C@@H]1CCS[C@H](F)[C@H]1C#Cc1cc(N)nnn1, C11H13FN4OS

31
C11H13FN4OS
C -3.991 -1.407 0.955
O -2.777 -2.097 0.744
C -1.772 -1.337 0.116
C -0.644 -2.303 -0.203
C -0.063 -2.926 1.055
S 0.732 -1.701 2.124
C -0.616 -0.541 2.297
F -1.597 -1.017 3.155
C -1.296 -0.144 0.981
C -0.407 0.708 0.200
C 0.331 1.402 -0.457
C 1.254 2.191 -1.211
C 2.607 1.939 -1.164
C 3.396 2.785 -1.941
N 4.745 2.652 -2.043
N 2.848 3.767 -2.672
N 1.539 3.939 -2.670
N 0.728 3.187 -1.965
H -3.922 -0.716 1.796
H -4.742 -2.157 1.182
H -4.292 -0.859 0.057
H -2.163 -0.909 -0.815
H -1.052 -3.088 -0.840
H 0.135 -1.779 -0.759
H 0.726 -3.636 0.810
H -0.833 -3.446 1.620
H -0.181 0.343 2.763
H -2.171 0.449 1.257
H 3.015 1.138 -0.565
H 5.236 2.145 -1.331
H 5.228 3.421 -2.474

Rotational constants (GHz): 0.768, 0.169, 0.155

CS/C(CCN)=N\O, C4H10N2OS

18
C4H10N2OS
C 1.725 -2.571 0.021
S 1.785 -0.986 0.887
C 0.313 -0.147 0.411
C 0.496 1.340 0.247
C -0.786 2.134 0.074
N -1.377 1.886 -1.239
N -0.860 -0.631 0.248
O -0.938 -2.004 0.524
H 2.757 -2.913 -0.004
H 1.097 -3.287 0.538
H 1.370 -2.426 -0.994
H 1.035 1.696 1.130
H 1.149 1.511 -0.610
H -0.531 3.192 0.129
H -1.461 1.913 0.907
H -2.145 2.523 -1.399
H -1.759 0.949 -1.252
H -1.871 -2.180 0.383

Rotational constants (GHz): 2.916, 1.038, 0.847

CC(C)/C(=C/C1CCC1)N1CNC[C@@H](/C=N/O)[C@H]2CCN[C@@H]21, C17H30N4O

52
C17H30N4O
C 0.107 3.393 -0.221
C 1.264 2.580 -0.799
C 1.229 2.644 -2.324
C 1.235 1.159 -0.278
C 2.183 0.708 0.554
C 2.267 -0.640 1.180
C 2.456 -0.564 2.721
C 3.981 -0.696 2.515
C 3.700 -1.244 1.099
N 0.127 0.364 -0.736
C 0.543 -0.603 -1.765
N -0.518 -1.427 -2.287
C -1.788 -0.782 -2.571
C -2.777 -0.806 -1.380
C -3.105 -2.239 -1.086
N -2.566 -2.872 -0.122
O -2.998 -4.211 -0.110
C -2.264 0.033 -0.213
C -3.072 -0.016 1.097
C -1.982 -0.008 2.192
N -0.718 0.394 1.561
C -0.802 -0.206 0.235
H 0.163 3.441 0.868
H 0.122 4.414 -0.605
H -0.846 2.943 -0.503
H 2.201 3.027 -0.458
H 2.077 2.119 -2.764
H 0.309 2.194 -2.700
H 1.259 3.681 -2.660
H 2.971 1.405 0.829
H 1.461 -1.282 0.841
H 2.037 -1.444 3.206
H 2.074 0.327 3.212
H 4.531 -1.335 3.202
H 4.469 0.277 2.479
H 4.335 -0.902 0.283
H 3.664 -2.333 1.090
H 1.311 -1.287 -1.384
H 0.992 -0.024 -2.571
H -0.657 -2.243 -1.710
H -2.258 -1.275 -3.426
H -1.598 0.254 -2.854
H -3.708 -0.353 -1.738
H -3.782 -2.766 -1.758
H -2.549 -4.568 0.659
H -2.254 1.064 -0.578
H -3.723 0.855 1.178
H -3.695 -0.905 1.168
H -2.207 0.653 3.026
H -1.851 -1.016 2.588
H -0.714 1.403 1.449
H -0.633 -1.282 0.369

Rotational constants (GHz): 0.360, 0.218, 0.185

CC(C)/C(=C/C1CCC1)N1CNC[C@@H](/C=N\O)[C@H]2CCN[C@@H]21, C17H30N4O

52
C17H30N4O
C -3.007 0.888 -2.374
C -1.812 0.154 -1.781
C -2.025 -1.360 -1.866
C -1.493 0.558 -0.358
C -2.329 1.269 0.415
C -2.027 1.783 1.785
C -2.693 3.116 2.206
C -1.398 3.475 2.962
C -0.656 2.450 2.078
N -0.258 0.110 0.195
C -0.338 -0.847 1.284
N 0.008 -2.214 0.908
C 1.383 -2.571 1.222
C 2.350 -2.010 0.177
C 2.236 -2.785 -1.104
N 2.743 -3.935 -1.333
O 3.446 -4.415 -0.210
C 2.173 -0.502 -0.036
C 3.262 0.093 -0.954
C 2.528 1.140 -1.822
N 1.185 1.298 -1.260
C 0.867 -0.015 -0.699
H -2.882 1.968 -2.316
H -3.932 0.619 -1.862
H -3.121 0.612 -3.422
H -0.942 0.421 -2.386
H -2.947 -1.632 -1.349
H -2.115 -1.677 -2.906
H -1.210 -1.913 -1.400
H -3.300 1.528 0.015
H -2.229 1.039 2.562
H -2.829 3.758 1.334
H -3.624 3.068 2.766
H -1.442 3.143 3.998
H -1.062 4.509 2.934
H -0.275 2.916 1.170
H 0.128 1.847 2.531
H 0.311 -0.521 2.108
H -1.364 -0.827 1.640
H -0.631 -2.864 1.341
H 1.476 -3.655 1.244
H 1.684 -2.188 2.209
H 3.359 -2.178 0.560
H 1.680 -2.398 -1.948
H 3.783 -5.253 -0.532
H 2.232 -0.014 0.942
H 3.715 -0.683 -1.574
H 4.061 0.538 -0.363
H 3.034 2.102 -1.855
H 2.436 0.782 -2.848
H 1.215 1.943 -0.477
H 0.645 -0.671 -1.551

Rotational constants (GHz): 0.436, 0.178, 0.169

CS(=O)(=O)[C@@H]1CCSCNC1, C6H13NO2S2

24
C6H13NO2S2
C 0.978 2.660 -0.392
S 1.859 1.127 -0.375
O 2.778 1.161 0.726
O 2.345 0.890 -1.705
C 0.617 -0.110 -0.014
C -0.420 -0.197 -1.136
C -0.789 -1.623 -1.525
S -1.167 -2.746 -0.146
C -1.707 -1.634 1.202
N -0.677 -1.000 1.982
C 0.005 0.128 1.379
H 1.716 3.414 -0.656
H 0.195 2.623 -1.144
H 0.576 2.858 0.598
H 1.232 -1.016 0.009
H -0.039 0.288 -2.037
H -1.316 0.347 -0.834
H 0.049 -2.088 -2.044
H -1.635 -1.602 -2.209
H -2.390 -0.880 0.813
H -2.279 -2.298 1.847
H -0.008 -1.691 2.292
H 0.790 0.439 2.066
H -0.714 0.949 1.302

Rotational constants (GHz): 1.618, 0.533, 0.466

O/N=C/[C@@H](CCc1ncccn1)Cc1ccccc1, C15H17N3O

36
C15H17N3O
O 2.822 2.672 0.961
N 1.668 1.869 1.067
C 0.958 1.978 0.017
C -0.340 1.245 -0.134
C -0.389 0.481 -1.469
C 0.408 -0.825 -1.509
C 1.855 -0.661 -1.151
N 2.315 -1.370 -0.116
C 3.597 -1.185 0.206
C 4.418 -0.310 -0.483
C 3.841 0.366 -1.549
N 2.567 0.197 -1.894
C -0.672 0.379 1.085
C -2.033 -0.258 0.986
C -3.185 0.530 0.924
C -4.443 -0.049 0.822
C -4.574 -1.434 0.783
C -3.437 -2.230 0.853
C -2.178 -1.644 0.954
H 3.256 2.515 1.801
H 1.289 2.622 -0.797
H -1.106 2.026 -0.214
H -1.430 0.244 -1.690
H -0.032 1.140 -2.262
H 0.349 -1.225 -2.523
H -0.025 -1.563 -0.839
H 3.967 -1.758 1.047
H 5.450 -0.161 -0.209
H 4.413 1.067 -2.144
H -0.622 1.008 1.975
H 0.093 -0.388 1.208
H -3.096 1.609 0.965
H -5.322 0.579 0.778
H -5.552 -1.887 0.703
H -3.528 -3.307 0.831
H -1.297 -2.270 1.016

Rotational constants (GHz): 0.798, 0.221, 0.200